One bond to hydrogen stretched or pressed: computed positions (Å) and forces (eV/Å, ±0.009); atoms in the order of the SMILES, hydrogens last

molecule,bond,relaxed length (Å),length (Å),"force on H, away from its neighbour (eV/Å)",energy above the relaxed shape (eV)
COc1ccc([C@@H]2CC[C@@H]([S@](C)=O)C2)cc1,C4–H20,1.079,1.295,-4.260,0.563

COc1ccc([C@@H]2CC[C@@H]([S@](C)=O)C2)cc1

atom x y z Fx Fy Fz
C1 2.277 0.440 -5.255 0.044 0.011 -0.039
O2 2.791 0.012 -4.010 0.019 -0.005 -0.017
C3 1.991 0.190 -2.924 -0.083 0.076 -0.264
C4 0.725 0.764 -2.960 -1.526 1.217 -3.203
C5 -0.003 0.891 -1.776 -0.157 0.103 -0.166
C6 0.498 0.459 -0.555 0.054 -0.031 -0.023
C7 -0.319 0.589 0.699 -0.039 0.004 -0.002
C8 0.351 1.321 1.865 -0.007 0.012 -0.018
C9 -0.596 1.036 3.028 -0.010 -0.005 -0.016
C10 -1.070 -0.415 2.796 0.022 0.002 -0.009
S11 -2.854 -0.502 3.115 -0.023 0.005 -0.010
C12 -3.028 -2.286 3.009 0.011 -0.008 -0.020
O13 -3.528 0.060 1.915 0.010 -0.005 0.022
C14 -0.721 -0.752 1.333 0.029 0.016 0.002
C15 1.774 -0.117 -0.545 0.015 -0.011 0.033
C16 2.513 -0.251 -1.705 -0.071 0.036 0.014
H17 1.362 -0.096 -5.510 0.012 0.004 -0.011
H18 3.045 0.215 -5.988 0.013 -0.010 0.012
H19 2.080 1.513 -5.254 0.008 -0.028 -0.011
H20 0.208 1.182 -4.071 1.671 -1.361 3.675
H21 -0.989 1.337 -1.815 0.008 -0.008 0.016
H22 -1.242 1.122 0.458 0.011 -0.004 0.005
H23 1.335 0.887 2.057 0.008 0.004 0.005
H24 0.484 2.385 1.674 0.000 -0.016 0.003
H25 -1.452 1.712 2.964 0.004 0.001 0.006
H26 -0.142 1.167 4.008 0.004 0.004 0.009
H27 -0.609 -1.106 3.503 -0.001 -0.003 0.005
H28 -2.477 -2.750 3.825 0.001 -0.001 0.003
H29 -2.666 -2.632 2.043 -0.012 0.005 0.013
H30 -4.089 -2.500 3.107 0.004 0.004 -0.001
H31 0.121 -1.445 1.304 -0.009 0.003 0.001
H32 -1.553 -1.202 0.795 -0.017 -0.009 -0.008
H33 2.200 -0.468 0.386 -0.002 -0.001 0.002
H34 3.499 -0.693 -1.697 0.009 -0.006 -0.010